Bonds broken and formed, computed (isolated molecules, 298.15 K, bond dissociation enthalpies in kJ/mol, machine-learned potential, ±2 kJ/mol)

CC(C)C=CB(O)O + OO → CC(C)(O)C=CB(O)O + O
Broken: C-H in CC(C)C=CB(O)O 338, O-O in OO 210
Formed: C-O in CC(C)(O)C=CB(O)O 333, H-O in O 496
ΔH = 548 - 829 = -281 kJ/mol